# Tautomers (calculated, gas phase, 298.15 K, from a machine-learned potential, ±0.5 kcal/mol)

tautomer A: tautomer B | ΔH (A to B) (kcal/mol) | ΔG (A to B) (kcal/mol) | B at equilibrium (%)
C[Si](C)(C)CCC=O: C[Si](C)(C)CC=CO | 6.9 | 7.4 | <1
CC(=O)c1ccc2cc(C(=O)O)oc2c1: C=C(O)c1ccc2cc(C(=O)O)oc2c1 | 12.1 | 12.4 | <1
CC(=O)ON=CCCl: C=C(O)ON=CCCl | 22.5 | 23.4 | <1
CC(=O)C1C(=O)NC(=O)C1N(C)C: C=C(O)c1c(O)[nH]c(O)c1N(C)C | 41.3 | 41.2 | <1
CC(=O)C1C(=O)NC(=O)C1N(C)C: CC(=O)C1=C(O)N=C(O)C1N(C)C | 19.8 | 19.8 | <1
CC(=O)C1C(=O)NC(=O)C1N(C)C: CC(=O)c1c(O)[nH]c(O)c1N(C)C | 23.8 | 22.5 | <1
CC(=O)C1C(=O)NC(=O)C1N(C)C: CC(=O)C1C(=O)N=C(O)C1N(C)C | 14.9 | 15.1 | <1
CC(=O)Nc1cc(O)on1: C=C(O)N=c1cc(O)o[nH]1 | 38.6 | 39.6 | <1
CC(=O)Nc1cc(O)on1: C=C(O)NC1=NOC(=O)C1 | 16.9 | 17.3 | <1
CC(=O)Nc1cc(O)on1: CC(O)=Nc1cc(O)on1 | 6.2 | 7.2 | <1
CC(=O)Nc1cc(O)on1: C=C(O)Nc1cc(=O)o[nH]1 | 22.9 | 23.7 | <1
CC(=O)Nc1ccc(C(=O)O)[nH]1: CC(=O)N=C1CC=C(C(=O)O)N1 | 14.7 | 14.9 | <1
CC(=O)Nc1ccc(C(=O)O)[nH]1: CC(=O)N=C1C=CC(=C(O)O)N1 | 32.5 | 32.0 | <1
CC(=O)Nc1ccc(C(=O)O)[nH]1: C=C(O)NC1=NC(C(=O)O)=CC1 | 34.7 | 35.4 | <1
CC(=O)Nc1ccc(C(=O)O)[nH]1: CC(=O)NC1=NC(C(=O)O)=CC1 | 13.1 | 13.1 | <1
NC(=O)c1cccc(CCC(F)(F)F)c1: N=C(O)c1cccc(CCC(F)(F)F)c1 | 11.4 | 11.7 | <1
CC(=O)OCC(C)(C)C(=O)O: C=C(O)OCC(C)(C)C(=O)O | 25.4 | 26.9 | <1